Bond strengths of OCC(Cc1ccc(F)cc1)c1ccccc1 (calculated, isolated molecules, 298.15 K, ±3 kJ/mol)

{"bond": "C-C", "radicals_formed": "OC[CH]c1ccccc1 + [CH2]c1ccc(F)cc1", "bond_dissociation_enthalpy_kj_per_mol": 284.5}
{"bond": "C-C", "radicals_formed": "[CH2]O + Fc1ccc(C[CH]c2ccccc2)cc1", "bond_dissociation_enthalpy_kj_per_mol": 318.2}
{"bond": "C-H", "radicals_formed": "OC[C](Cc1ccc(F)cc1)c1ccccc1 + hydrogen atom ([H])", "bond_dissociation_enthalpy_kj_per_mol": 377.6}
{"bond": "C-H", "radicals_formed": "OCC([CH]c1ccc(F)cc1)c1ccccc1 + hydrogen atom ([H])", "bond_dissociation_enthalpy_kj_per_mol": 379.9}
{"bond": "C-H", "radicals_formed": "O[CH]C(Cc1ccc(F)cc1)c1ccccc1 + hydrogen atom ([H])", "bond_dissociation_enthalpy_kj_per_mol": 395.4}
{"bond": "C-O", "radicals_formed": "hydroxyl radical ([OH]) + [CH2]C(Cc1ccc(F)cc1)c1ccccc1", "bond_dissociation_enthalpy_kj_per_mol": 397.0}
{"bond": "C-C", "radicals_formed": "OC[CH]Cc1ccc(F)cc1 + phenyl radical ([c]1ccccc1)", "bond_dissociation_enthalpy_kj_per_mol": 431.7}
{"bond": "C-C", "radicals_formed": "[CH2]C(CO)c1ccccc1 + Fc1cc[c]cc1", "bond_dissociation_enthalpy_kj_per_mol": 436.0}
{"bond": "O-H", "radicals_formed": "[O]CC(Cc1ccc(F)cc1)c1ccccc1 + hydrogen atom ([H])", "bond_dissociation_enthalpy_kj_per_mol": 440.6}
{"bond": "C-H", "radicals_formed": "OCC(Cc1ccc(F)cc1)c1[c]cccc1 + hydrogen atom ([H])", "bond_dissociation_enthalpy_kj_per_mol": 467.9}
{"bond": "C-H", "radicals_formed": "OCC(Cc1ccc(F)cc1)c1c[c]ccc1 + hydrogen atom ([H])", "bond_dissociation_enthalpy_kj_per_mol": 471.5}
{"bond": "C-H", "radicals_formed": "OCC(Cc1[c]cc(F)cc1)c1ccccc1 + hydrogen atom ([H])", "bond_dissociation_enthalpy_kj_per_mol": 471.8}
{"bond": "C-H", "radicals_formed": "OCC(Cc1ccc(F)cc1)c1cc[c]cc1 + hydrogen atom ([H])", "bond_dissociation_enthalpy_kj_per_mol": 472.8}
{"bond": "C-H", "radicals_formed": "OCC(Cc1c[c]c(F)cc1)c1ccccc1 + hydrogen atom ([H])", "bond_dissociation_enthalpy_kj_per_mol": 481.2}
{"bond": "C-F", "radicals_formed": "OCC(Cc1cc[c]cc1)c1ccccc1 + fluorine atom ([F])", "bond_dissociation_enthalpy_kj_per_mol": 529.7}